# Conformers of CC(=O)/C=C\C=C\[N+](=O)[O-], calculated (isolated molecules, atoms numbered as in the SMILES, hydrogens last, ±0.4 kJ/mol)

conformer: shape | energy above the lowest (kJ/mol)
1: C1-C2-C4-C5 178°; C4-C5-C6-C7 180°; C6-C7-N8-O9 1° | 0.0
2: C1-C2-C4-C5 3°; C4-C5-C6-C7 -179°; C6-C7-N8-O9 1° | 7.5
3: C1-C2-C4-C5 150°; C4-C5-C6-C7 30°; C6-C7-N8-O9 2° | 15.6

17
CC(=O)/C=C\C=C\[N+](=O)[O-] conformer 1, 0.0 kJ/mol
C 3.2394 -0.7217 -0.2255
C 1.8011 -0.2994 -0.3649
O 1.4112 0.3391 -1.3219
C 0.9058 -0.7209 0.7480
C -0.4022 -0.4284 0.8773
C -1.2053 0.3534 -0.0427
C -2.5000 0.5548 0.2127
N -3.3294 1.3310 -0.6923
O -2.8310 1.7947 -1.7054
O -4.5017 1.4611 -0.3548
H 3.8145 -0.3533 -1.0680
H 3.6517 -0.3350 0.7070
H 3.3020 -1.8096 -0.1786
H 1.3690 -1.3163 1.5248
H -0.9155 -0.8089 1.7533
H -0.7557 0.7682 -0.9316
H -3.0539 0.1910 1.0626

17
CC(=O)/C=C\C=C\[N+](=O)[O-] conformer 2, 7.5 kJ/mol
C -1.6607 1.4728 0.5903
C -1.4633 1.6447 -0.8921
O -2.1572 2.4215 -1.5210
C -0.4239 0.8982 -1.6504
C 0.4495 -0.0502 -1.2578
C 0.6147 -0.6402 0.0545
C 1.5524 -1.5644 0.2758
N 1.7074 -2.1516 1.5952
O 0.9587 -1.7957 2.4939
O 2.6024 -2.9803 1.7064
H -0.7335 1.6569 1.1317
H -2.4186 2.1777 0.9159
H -1.9912 0.4596 0.8185
H -0.4016 1.2016 -2.6892
H 1.1188 -0.4337 -2.0195
H -0.0108 -0.3591 0.8857
H 2.2568 -1.9577 -0.4382

17
CC(=O)/C=C\C=C\[N+](=O)[O-] conformer 3, 15.6 kJ/mol
C -1.9787 -1.7300 1.4488
C -0.7580 -1.1495 0.7848
O 0.2401 -0.8660 1.4176
C -0.8656 -0.9686 -0.6835
C -0.2625 -0.0469 -1.4588
C 0.6656 1.0332 -1.1434
C 1.5697 1.0912 -0.1643
N 2.4260 2.2697 -0.0675
O 2.2744 3.1929 -0.8551
O 3.2606 2.2406 0.8275
H -2.1760 -2.7245 1.0469
H -2.8525 -1.1153 1.2327
H -1.8196 -1.7912 2.5201
H -1.5873 -1.6134 -1.1707
H -0.5626 -0.0519 -2.5001
H 0.6518 1.8750 -1.8245
H 1.7746 0.3549 0.5896